**Enthalpies of isomers, computed (gas phase, 298.15 K)**

**C7H12N2O (±0.2 kcal/mol)**

{"isomer": "NC(=O)/C=N\\CC1CCC1", "enthalpy_above_the_lowest_of_these_kcal_per_mol": 8.1}
{"isomer": "NC(=O)/C=N/CC1CCC1", "enthalpy_above_the_lowest_of_these_kcal_per_mol": 0.0}

**C10H11N5O5 (±0.9 kcal/mol)**

{"isomer": "CC(=O)N[C@H](C#CC(=O)O)c1nnc(NC/C=N/O)o1", "enthalpy_above_the_lowest_of_these_kcal_per_mol": 63.4}
{"isomer": "N[C@](CCO)(OC(=O)c1nnco1)c1cnc(O)nc1", "enthalpy_above_the_lowest_of_these_kcal_per_mol": 0.0}